Computed vibrations (gas phase, harmonic)

CCO[C@@H]1NCC[C@]1(NC(=O)Oc1ccccc1)OC(F)(F)F, C14H17F3N2O4

Vibrational wavenumbers, cm⁻¹: 18, 20, 40, 44, 49, 63, 68, 73, 86, 105, 119, 157, 180, 196, 225, 241, 279, 290, 315, 342, 359, 386, 401, 418, 425, 463, 504, 526, 543, 553, 589, 611, 622, 631, 676, 682, 700, 736, 739, 779, 785, 804, 815, 826, 840, 865, 879, 897, 919, 926, 963, 979, 982, 1003, 1012, 1022, 1043, 1060, 1067, 1095, 1113, 1126, 1134, 1150, 1166, 1172, 1180, 1184, 1206, 1209, 1228, 1245, 1250, 1275, 1300, 1319, 1323, 1330, 1340, 1348, 1353, 1384, 1401, 1411, 1428, 1455, 1491, 1491, 1496, 1503, 1519, 1526, 1532, 1543, 1645, 1650, 1831, 3019, 3038, 3044, 3054, 3087, 3093, 3107, 3121, 3142, 3183, 3188, 3197, 3207, 3214, 3218, 3588, 3611
Zero-point energy: 822 kJ/mol
Entropy at 298.15 K (vibrations below 60 cm^-1 counted as 60): 646.9 J/(mol K)
Rotational constants (GHz): 0.536, 0.141, 0.121

CCO[C@@H]1NCC[C@@]2([N+](=O)[O-])CN[C@]12/N=C\c1conn1, C11H16N6O4

Vibrational wavenumbers, cm⁻¹: 20, 42, 63, 75, 79, 91, 110, 150, 151, 173, 184, 222, 238, 254, 273, 282, 321, 342, 357, 382, 416, 438, 466, 488, 520, 545, 550, 594, 624, 640, 677, 691, 705, 725, 753, 822, 830, 839, 849, 878, 880, 892, 907, 935, 959, 959, 970, 981, 1015, 1039, 1046, 1066, 1080, 1085, 1143, 1145, 1155, 1167, 1182, 1192, 1217, 1231, 1249, 1262, 1279, 1287, 1306, 1314, 1330, 1338, 1365, 1372, 1378, 1388, 1409, 1419, 1421, 1443, 1467, 1474, 1488, 1494, 1500, 1510, 1511, 1534, 1591, 1601, 1689, 2950, 2983, 3029, 3050, 3059, 3098, 3106, 3109, 3131, 3132, 3138, 3164, 3170, 3286, 3482, 3562
Zero-point energy: 771 kJ/mol
Entropy at 298.15 K (vibrations below 60 cm^-1 counted as 60): 580.8 J/(mol K)
Rotational constants (GHz): 0.502, 0.262, 0.219

CCO[C@@H]1NCC[C@]2([N+](=O)[O-])CN[C@@]12/N=C/c1conn1, C11H16N6O4

Vibrational wavenumbers, cm⁻¹: 24, 35, 48, 55, 65, 83, 100, 122, 152, 157, 186, 217, 228, 254, 283, 312, 320, 332, 351, 385, 403, 421, 453, 471, 503, 546, 561, 576, 613, 628, 673, 686, 705, 730, 755, 805, 826, 836, 850, 869, 870, 880, 885, 913, 939, 952, 972, 1000, 1022, 1036, 1043, 1051, 1081, 1085, 1138, 1149, 1152, 1155, 1163, 1183, 1192, 1242, 1250, 1254, 1268, 1296, 1304, 1309, 1328, 1338, 1372, 1374, 1383, 1386, 1395, 1402, 1414, 1445, 1453, 1474, 1489, 1493, 1496, 1507, 1511, 1536, 1589, 1617, 1701, 2989, 3019, 3050, 3061, 3086, 3087, 3094, 3119, 3130, 3135, 3136, 3155, 3156, 3295, 3537, 3601
Zero-point energy: 770 kJ/mol
Entropy at 298.15 K (vibrations below 60 cm^-1 counted as 60): 591.6 J/(mol K)
Rotational constants (GHz): 0.475, 0.216, 0.182

CCO[C@@H]1NCC[C@@H]2CCCCCC[C@H]21, C13H25NO

Vibrational wavenumbers, cm⁻¹: 47, 56, 73, 100, 115, 137, 199, 230, 248, 269, 279, 287, 322, 329, 344, 381, 405, 445, 458, 478, 524, 540, 570, 618, 732, 785, 809, 824, 835, 844, 852, 906, 912, 939, 946, 970, 985, 1001, 1045, 1046, 1066, 1076, 1084, 1118, 1123, 1141, 1146, 1149, 1157, 1170, 1178, 1188, 1198, 1208, 1224, 1254, 1270, 1275, 1287, 1311, 1313, 1318, 1322, 1332, 1357, 1368, 1374, 1384, 1389, 1392, 1397, 1402, 1406, 1408, 1417, 1427, 1447, 1478, 1483, 1489, 1491, 1493, 1495, 1498, 1508, 1509, 1512, 1528, 1530, 2856, 2932, 2972, 2982, 3014, 3016, 3017, 3019, 3028, 3030, 3036, 3041, 3049, 3050, 3054, 3060, 3061, 3074, 3079, 3084, 3084, 3106, 3129, 3136, 3528
Zero-point energy: 977 kJ/mol
Entropy at 298.15 K (vibrations below 60 cm^-1 counted as 60): 506.8 J/(mol K)
Rotational constants (GHz): 0.840, 0.421, 0.299

CCO[C@@H]1NCC[C@H]2CCCCCC[C@@H]21, C13H25NO

Vibrational wavenumbers, cm⁻¹: 52, 61, 64, 105, 119, 174, 184, 195, 235, 254, 264, 286, 301, 324, 362, 369, 414, 427, 461, 498, 532, 577, 624, 690, 738, 756, 773, 821, 826, 840, 852, 881, 909, 935, 937, 951, 977, 986, 1006, 1044, 1056, 1078, 1090, 1111, 1120, 1124, 1130, 1146, 1154, 1163, 1175, 1186, 1190, 1213, 1225, 1262, 1270, 1278, 1288, 1307, 1312, 1319, 1331, 1340, 1345, 1354, 1367, 1380, 1386, 1393, 1400, 1403, 1404, 1410, 1416, 1432, 1437, 1484, 1487, 1488, 1491, 1492, 1495, 1500, 1508, 1512, 1514, 1520, 1532, 2974, 2976, 2995, 3009, 3011, 3017, 3019, 3021, 3025, 3028, 3037, 3040, 3048, 3049, 3055, 3061, 3063, 3068, 3074, 3082, 3084, 3088, 3127, 3134, 3551
Zero-point energy: 978 kJ/mol
Entropy at 298.15 K (vibrations below 60 cm^-1 counted as 60): 507.4 J/(mol K)
Rotational constants (GHz): 0.967, 0.388, 0.317